# Geometry, calculated (gas phase, Å, at the energy minimum)

42
C13H20F2N2O2S3
H 2.857 -2.836 -1.639
H 1.447 3.313 -2.128
H 0.249 1.486 -0.910
H 2.130 1.460 3.747
F 0.325 2.284 3.654
H 0.857 2.641 -3.668
C 1.085 1.169 3.851
H 1.336 -0.772 3.102
N -0.682 0.697 -2.570
H -5.633 -0.898 0.091
C -4.590 -0.775 0.248
C 0.922 0.540 1.453
H 0.961 -1.578 0.997
S 2.027 0.989 -2.370
H 2.174 -0.631 0.162
C -1.966 -0.498 0.643
H 2.587 3.008 -3.452
C -1.272 -0.787 -0.702
N 2.400 -1.982 -1.926
S 0.777 -2.110 -1.740
S -1.478 -1.569 2.050
H -1.420 0.536 3.173
C 0.286 -0.634 -0.792
C 1.682 2.656 -2.963
H -2.283 1.054 -1.280
H -0.838 -0.791 4.159
C -1.811 0.206 -1.781
H -1.549 -1.806 -0.968
H -1.768 0.527 0.955
H 1.810 1.175 1.430
H -2.555 -0.253 -2.425
C 0.676 0.074 2.891
C 1.133 -0.637 0.482
H 0.102 1.191 1.152
C 0.417 0.671 -1.624
H 2.661 -1.661 -2.847
F 0.887 0.781 5.139
H -0.474 0.013 -3.291
C -3.409 -0.636 0.444
O 0.566 -3.243 -0.895
C -0.769 -0.338 3.172
O 0.147 -2.037 -3.025

Structure: C#C[C@H]1SC[C@H](C(F)F)CC[C@]2(S(N)(=O)=O)[C@@H](SC)NC[C@H]12

42
C13H20F2N2O2S3
F -3.703 -2.125 -1.849
C 0.634 0.674 -0.090
N 0.845 1.810 2.009
H -2.214 -0.722 0.677
H -4.189 -0.559 -0.729
H 2.361 0.305 2.142
H 1.321 2.502 2.572
O 2.995 -0.394 -0.503
H -1.865 -3.308 -0.832
C 1.279 0.448 2.256
O 2.368 1.563 -1.878
H 0.971 0.107 3.241
C -3.613 -1.481 -0.652
S 2.003 0.331 -1.242
H 2.023 -1.837 0.951
C -0.701 0.860 -0.824
H -1.729 -3.024 0.894
H 1.844 -0.296 -3.328
S 0.294 -2.714 -0.318
H 0.968 5.284 -1.268
C -2.164 -1.243 -0.281
C 1.288 4.252 -1.143
F -4.220 -2.279 0.267
C -1.488 -2.611 -0.083
C 0.945 -1.764 1.085
C 0.557 -2.412 2.336
H 2.337 4.234 -0.857
H -0.949 -0.930 -2.040
N 1.382 -0.555 -2.467
H -0.511 -0.252 1.432
H -1.329 1.427 -0.132
H 1.361 -1.547 -2.274
H -0.125 -3.392 4.264
C 0.537 -0.285 1.144
S 0.258 3.588 0.179
C -1.521 -0.331 -1.338
H 2.159 2.198 0.382
H -0.524 1.531 -1.665
H -2.324 0.123 -1.924
C 1.098 2.042 0.599
C 0.182 -2.927 3.360
H 1.158 3.708 -2.071

Structure: C#C[C@H]1SC[C@H](C(F)F)CC[C@@]2(S(N)(=O)=O)[C@@H](SC)NC[C@H]12

42
C13H20F2N2O2S3
C 0.654 -1.335 0.244
H -3.083 -1.697 0.351
H 1.681 -0.981 0.357
H -0.472 0.636 -3.356
N -2.607 -0.835 0.132
H 0.725 -2.293 -0.268
C 0.066 -1.570 1.644
H 2.711 -1.149 -4.183
H -3.185 -0.006 0.122
H 0.848 2.625 -1.838
C 3.032 -0.291 -3.595
S 2.541 -0.482 -1.876
C 0.787 -0.820 2.762
H 1.145 1.175 3.513
C -2.153 2.189 0.127
H 4.118 -0.239 -3.602
O -1.533 -2.407 -1.402
F 0.256 -2.534 4.295
H 2.607 0.623 -4.000
S -1.676 -0.999 -1.194
C -3.286 2.445 -0.195
H 1.108 1.225 -0.074
H -0.885 -0.911 4.171
C 0.088 1.843 -1.829
C -0.023 -0.374 -0.752
H -0.292 2.919 0.580
S -0.881 1.372 2.286
H 0.447 -1.269 -2.728
C 0.727 -0.396 -2.137
H -4.279 2.671 -0.500
N 0.375 0.819 -2.837
H -0.989 -1.311 1.675
C 0.775 0.703 2.605
H 0.139 -2.634 1.863
H 1.440 1.005 1.800
H 1.832 -1.142 2.814
H -0.878 2.299 -2.038
F 0.839 -0.599 5.114
O -2.196 -0.162 -2.235
C 0.166 -1.194 4.090
C -0.775 1.939 0.543
C 0.087 1.141 -0.450

Structure: C#C[C@H]1SC[C@@H](C(F)F)CC[C@]2(S(N)(=O)=O)[C@H](SC)NC[C@@H]12

48
C14H27NO4S2
H -2.581 -4.408 1.495
H 2.635 -0.925 -0.665
C 0.172 -0.471 0.349
H 2.494 -2.037 -2.801
H 1.977 3.855 1.497
H 1.200 1.236 2.573
N 0.142 2.918 1.867
H 1.669 3.522 3.217
O 0.156 -3.491 1.210
C 1.209 3.827 2.266
H 0.800 4.829 2.383
H -1.052 0.635 -1.642
H 1.347 -4.050 -3.013
O 0.491 -3.697 -2.762
O -0.997 3.053 -0.753
C 0.911 0.337 -0.744
C -0.039 1.024 -1.766
H -1.240 3.946 3.038
H -0.500 3.123 0.083
C -0.901 -1.475 -0.133
C -0.696 -2.140 -1.496
H -1.877 -0.982 -0.132
H 2.654 0.224 -1.985
C 2.014 -0.478 -1.445
C 0.703 -2.649 -1.817
C -0.171 2.546 -1.776
C -2.357 -3.801 0.620
H 0.279 0.732 -2.770
S -1.059 -2.726 1.161
H 0.947 -1.033 0.881
C -0.428 0.568 1.295
H -2.018 -4.429 -0.197
H -0.654 2.820 -2.715
H 0.816 3.013 -1.760
H -1.373 -2.987 -1.591
H -1.749 2.324 2.575
C 0.665 1.566 1.672
O -1.529 -2.082 2.357
H -0.532 2.536 3.852
H 1.063 -1.153 -3.287
C 1.582 -1.568 -2.420
C -0.901 2.923 2.891
S 1.862 1.524 0.294
H -0.861 0.100 2.175
H -0.997 -1.437 -2.273
H 1.167 -3.055 -0.914
H -1.215 1.106 0.761
H -3.229 -3.212 0.346

Structure: CN(C)[C@H]1C[C@H]2[C@H](S(C)(=O)=O)C[C@@H](O)CC[C@]2(CCO)S1

48
C14H27NO4S2
C -1.261 0.869 1.251
C 0.355 -3.779 -2.580
H -1.940 2.947 -2.378
H 2.172 0.255 2.055
H 0.217 2.928 -1.043
H 0.753 -4.792 -2.562
H -2.105 2.767 1.767
S -0.449 0.887 2.864
C -0.258 -0.792 3.374
H 3.709 0.638 0.284
S 0.573 -0.518 -2.173
H 2.208 -4.246 -0.798
H -3.316 2.025 -0.251
H 1.568 1.912 0.512
H -1.211 -1.305 3.281
H -2.105 1.242 -2.055
C -0.315 -1.361 0.228
O 2.414 -0.459 1.452
O -2.628 3.962 -0.459
H -0.614 2.895 0.857
H 2.831 -0.659 -0.520
C -0.689 0.104 0.045
H 1.994 -2.780 0.155
H -1.172 -2.071 -1.605
C 1.736 1.180 -0.282
H -1.575 0.062 -0.596
C 2.736 0.145 0.207
C -0.180 -1.925 -1.177
O -1.397 1.490 3.758
H 0.024 -0.719 4.423
H 0.524 -1.274 2.797
H -1.090 -1.916 0.762
C -1.549 2.340 0.931
C 0.369 0.774 -0.867
H -2.994 4.274 0.372
H 0.624 -1.457 0.763
H 0.900 -3.208 -3.345
C -2.366 2.565 -0.343
C 1.878 -3.209 -0.836
C -0.171 2.053 -1.567
O 0.865 1.475 2.764
H 2.528 -2.665 -1.533
H 0.262 2.091 -2.567
N 0.487 -3.189 -1.258
H -2.206 0.380 1.508
H -0.696 -3.823 -2.861
H 2.241 1.719 -1.090
C -1.683 2.167 -1.662

Structure: CN(C)[C@H]1C[C@H]2[C@@H](S(C)(=O)=O)C[C@@H](O)CC[C@]2(CCO)S1

19
C5H10N2O2
H -0.331 -2.196 -0.035
H 0.445 -2.013 -1.609
C -0.015 -0.158 -0.656
H -0.398 2.435 0.025
N 1.769 -1.711 -0.046
H 1.757 -1.590 0.957
H 2.186 -2.606 -0.254
C -2.356 1.739 -0.202
O 0.589 0.444 1.611
C 0.415 -1.623 -0.592
C -1.101 1.783 0.545
H -1.288 2.194 1.535
H -0.837 -0.065 -1.370
N -3.344 1.650 -0.796
H 1.849 0.083 -0.965
H 1.304 0.897 1.149
H -1.225 -0.288 1.123
C -0.484 0.387 0.692
O 1.066 0.638 -1.111

Structure: N#CC[C@H](O)[C@@H](O)CN